Computed positions (Å), a relaxed molecule. Atoms in no particular order

H1: at (0.991, -1.977, -1.019)
C2: at (0.086, -1.557, 2.289)
C3: at (-0.734, -0.201, 0.351)
H4: at (1.253, 0.912, -1.383)
H5: at (2.752, 2.771, -1.610)
H6: at (1.173, 0.707, 1.019)
B7: at (0.960, 3.052, -0.896)
H8: at (-0.832, -1.330, 2.835)
H9: at (-0.868, -3.623, 0.846)
H10: at (1.910, -1.187, 0.265)
C11: at (-0.846, 1.285, -1.578)
H12: at (-0.218, 1.766, 1.130)
H13: at (-1.580, 2.002, -1.205)
C14: at (0.248, 0.991, 0.520)
H15: at (-1.403, -2.741, -0.584)
C16: at (1.128, -1.919, 0.061)
H17: at (-2.158, -2.425, 0.979)
C18: at (-1.196, -0.128, -1.119)
H19: at (-0.808, 1.383, -2.663)
H20: at (0.468, 4.877, -0.477)
C21: at (-1.212, -2.653, 0.485)
H22: at (0.445, -2.530, 2.626)
C23: at (0.503, 1.547, -0.897)
O24: at (2.194, 3.485, -1.305)
H25: at (1.491, -2.891, 0.399)
C26: at (-0.173, -1.572, 0.783)
H27: at (0.832, -0.811, 2.563)
H28: at (-0.640, -0.844, -1.728)
H29: at (-1.603, -0.020, 0.990)
O30: at (0.086, 3.997, -0.447)
H31: at (-2.253, -0.364, -1.232)

Bonds of each atom but hydrogen, with their lengths:
C2: H8 1.092, H22 1.090, C26 1.528, H27 1.090
C3: C14 1.554, C18 1.543, C26 1.543, H29 1.094
B7: C23 1.573, O24 1.370, O30 1.363
C11: H13 1.092, C18 1.526, H19 1.090, C23 1.534
C14: C3 1.554, H6 1.089, H12 1.091, C23 1.543
C16: H1 1.090, H10 1.090, H25 1.091, C26 1.528
C18: C3 1.543, C11 1.526, H28 1.092, H31 1.089
C21: H9 1.091, H15 1.089, H17 1.091, C26 1.529
C23: H4 1.096, B7 1.573, C11 1.534, C14 1.543
O24: H5 0.956, B7 1.370
C26: C2 1.528, C3 1.543, C16 1.528, C21 1.529
O30: B7 1.363, H20 0.960

SMILES: CC(C)(C)[C@@H]1CC[C@@H](B(O)O)C1

Atoms in the order of the SMILES: C16, C26, C2, C21, C3, C18, C11, C23, B7, O30, O24, C14